# Conformers of c1noc2c1CCNC2 (computed, gas phase, atoms numbered as in the SMILES, hydrogens last, ±0.1 kcal/mol)

conformer	shape	ΔE (kcal/mol)
1	differs in other angles	0.00
2	differs in other angles	0.39